Computed positions (Å), a relaxed molecule. Atoms in no particular order

atom  x (Å)   y (Å)   z (Å)
S1    0.587   -2.406  2.112
C2    -0.505  0.852   -1.049
H3    -1.393  -0.395  1.949
H4    -1.615  2.670   -1.556
H5    2.932   -1.961  1.769
H6    -1.742  1.360   0.495
H7    -2.006  2.101   -3.904
H8    2.269   -0.994  3.110
Br9   1.287   1.790   -0.703
H10   -1.084  0.514   -3.679
C11   -0.763  -0.328  1.072
H12   2.588   -2.728  3.330
C13   0.300   -1.134  0.944
H14   0.977   -1.064  0.103
C15   -1.461  1.434   -3.253
N16   -1.204  0.592   0.130
C17   -1.250  1.739   -1.976
C18   2.260   -1.968  2.625
H19   -0.179  -0.070  -1.518

Bonds of each atom but hydrogen, with their lengths:
S1: C13 1.751, C18 1.804
C2: Br9 2.052, N16 1.395, C17 1.484, H19 1.085
Br9: C2 2.052
C11: H3 1.082, C13 1.340, N16 1.389
C13: S1 1.751, C11 1.340, H14 1.082
C15: H7 1.080, H10 1.082, C17 1.330
N16: C2 1.395, H6 1.006, C11 1.389
C17: C2 1.484, H4 1.085, C15 1.330
C18: S1 1.804, H5 1.088, H8 1.088, H12 1.087

Double bonds: C11=C13, C15=C17

C2 [C@@H]: H19, Br9, N16 clockwise seen from C17
C11=C13 E: N16 and S1 on opposite sides

SMILES: C=C[C@@H](Br)N/C=C/SC

Atoms in the order of the SMILES: C15, C17, C2, Br9, N16, C11, C13, S1, C18